Reaction energies, calculated (gas phase, 298.15 K, ±0.7 kcal/mol)

reaction: type, ΔH (kcal/mol)
CC(=O)NCOC(=O)c1cccc(C=O)c1 + [H][H] (hydrogen) → CC(=O)NCOC(=O)c1cccc(CO)c1: hydrogenation of the C=O bond, -14.3
Fc1ccc(Cl)cn1 + ClCl (chlorine) → Fc1ncc(Cl)cc1Cl + Cl (hydrogen chloride): chlorination of the aromatic ring, -25.5
C#CCC(=O)CCC + O (water) → C#CCC(O)(O)CCC: hydration of the carbonyl group, -6.5
OB(O)C=C=Cc1ccc(Cl)cc1 + O (water) → OB(O)C(O)C=Cc1ccc(Cl)cc1: addition of water to the C=C bond, -14.5
C=C(C)Cc1cccc(-c2ccc(C#N)cc2)c1 + O[N+](=O)[O-] (nitric acid) → C=C(C)Cc1cccc(-c2ccc(C#N)cc2[N+](=O)[O-])c1 + O (water): nitration of the aromatic ring with nitric acid, -23.7
COCC(=C=O)CF + ClCl (chlorine) → COCC(=C=O)C(F)Cl + Cl (hydrogen chloride): chlorination of a saturated carbon, -28.8